Geometry, computed (isolated molecules, Å, at the energy minimum)

41
C16H18F2N2O2S
H 0.297 -0.523 -5.042
C -0.357 0.038 -3.073
C -1.303 0.138 0.444
C -2.952 -0.538 2.100
C 0.473 -1.472 -1.228
H 1.332 -0.828 -1.029
F -1.763 -1.424 -1.888
H 1.455 -2.625 -4.341
C 0.853 -2.521 -2.270
H 0.641 5.671 2.433
C -0.658 -0.599 -1.735
O -2.409 -0.582 4.382
H 2.082 -1.232 -3.475
H 1.695 -3.107 -1.902
C 1.198 -1.865 -3.603
C 1.054 2.337 1.749
H 2.058 -0.915 1.258
N 1.622 2.620 2.884
S 0.299 3.694 0.992
C -0.382 0.370 1.465
H -1.695 -0.354 4.981
H 1.074 1.050 0.085
H -3.954 -0.864 2.333
H 3.088 0.518 1.435
O -1.006 0.453 -0.865
H -0.032 0.342 3.582
F -3.513 -0.416 -0.154
H -1.239 0.599 -3.381
C 2.125 0.081 1.693
H 0.171 -1.936 -0.289
C -0.744 0.131 2.792
H 0.458 0.750 -2.925
H 2.082 -0.006 2.775
C 0.036 -1.014 -4.104
C -2.012 -0.332 3.105
C 0.987 0.952 1.166
H 0.016 -3.209 -2.407
H -0.824 -1.656 -4.305
C 0.836 4.615 2.337
C -2.588 -0.285 0.795
N 1.499 3.942 3.228

Structure: C[C@H](c1nncs1)c1cc(O)cc(F)c1OC1(F)CCCCC1

24
C5H12N2O4S
H 0.607 0.562 1.278
C 2.467 0.019 -0.336
C -2.537 -2.112 1.066
H 2.137 -1.009 -0.474
S -1.791 -0.532 1.265
N 0.267 0.701 0.327
H 2.581 2.537 -1.086
H 3.256 0.225 -1.055
C 1.772 2.323 -0.392
H 2.867 0.134 0.678
H 0.277 0.755 -1.884
N 1.355 0.936 -0.570
O -1.005 -0.555 2.471
O -2.773 0.483 1.070
C -0.542 -0.442 -0.055
O -0.560 0.432 -2.314
O -2.166 -0.981 -1.715
H 0.927 2.973 -0.598
C -1.187 -0.339 -1.442
H -0.019 -1.408 -0.015
H 2.120 2.505 0.630
H -3.241 -2.190 1.893
H -1.773 -2.879 1.150
H -3.040 -2.139 0.106

Structure: CN(C)N[C@H](C(=O)O)S(C)(=O)=O

22
C7H4BrN7O3
N 4.740 -1.613 1.861
H 2.772 -2.212 -0.661
H -3.073 -0.267 -2.952
C 3.101 -1.746 0.256
N -2.443 0.693 -1.133
H -0.164 0.870 1.005
N 4.055 -0.688 2.519
O -3.482 2.243 0.131
N 4.276 -2.141 0.742
C 2.323 -0.782 0.887
Br 2.001 1.030 3.070
H -4.290 2.769 0.178
N 0.671 -0.869 -0.632
C -1.308 0.554 -0.375
C -3.577 1.504 -0.969
O -4.486 1.494 -1.746
C -0.540 -0.406 -1.028
C -2.297 -0.197 -2.211
N -1.188 -0.852 -2.170
C 2.885 -0.281 2.055
N 1.079 -0.317 0.448
O -1.054 1.212 0.725

Structure: O=C(O)n1cnc(/N=N/c2cnnnc2Br)c1O

35
C16H17ClO
H -3.434 2.876 -0.074
H -3.850 4.211 2.526
H 1.790 -2.350 1.020
C -1.709 1.911 2.660
C 3.331 -2.574 -3.016
H -0.802 -1.295 1.223
H -1.488 1.862 -1.181
C 1.386 -1.355 -1.423
C -2.643 2.443 0.526
H 3.057 -0.568 -0.321
C 3.720 -1.789 -1.940
C -0.607 1.334 2.035
C -0.508 1.305 0.646
C 0.002 -1.711 0.619
C 2.745 -1.184 -1.152
H 0.984 1.253 -0.884
H 1.491 0.583 0.663
C 0.313 -0.762 -0.544
Cl 4.536 -3.329 -4.004
C 0.658 0.646 -0.037
H -1.763 1.921 3.742
H 0.183 0.894 2.631
C 1.029 -2.150 -2.515
H -4.855 2.828 2.116
H -0.018 -2.292 -2.748
H -0.604 -0.692 -1.138
C 1.988 -2.759 -3.314
C -3.920 3.124 2.588
C -1.545 1.869 -0.099
H -0.330 -2.675 0.222
O 1.101 -1.881 1.497
C -2.743 2.474 1.918
H -3.969 2.853 3.641
H 4.769 -1.652 -1.725
H 1.703 -3.367 -4.160

Structure: Cc1ccc(C[C@H](CO)c2ccc(Cl)cc2)cc1

16
C4H9BrOS
C -0.150 -0.193 0.125
C 1.028 -0.649 -0.710
H 2.433 -0.839 0.923
C 2.054 -1.434 0.092
H 0.658 -1.240 -1.550
H 2.898 -1.706 -0.538
O -0.313 2.038 -1.253
H 1.624 -2.348 0.498
C -2.213 1.535 0.483
H 1.479 0.256 -1.121
H 0.164 0.345 1.019
H -2.873 2.280 0.047
S -1.204 0.918 -0.868
Br -1.238 -1.690 0.718
H -2.791 0.726 0.923
H -1.554 2.002 1.213

Structure: CC[C@H](Br)[S@@](C)=O

26
C8H14F2O2
H -0.451 -2.640 -0.518
H -1.218 2.608 0.202
F -1.304 -1.593 -2.722
H -0.153 1.205 2.694
C -0.581 1.175 1.686
H -1.590 0.762 1.789
C 0.264 0.253 0.814
H 1.023 3.279 1.751
C 0.524 -0.919 -1.382
C 0.330 -1.132 1.441
O 1.115 -2.029 0.679
C -0.701 2.595 1.160
C -0.273 0.129 -0.609
H 0.786 -1.091 2.429
H -1.324 -0.174 -0.573
H -0.063 -0.173 -3.344
H -0.688 -1.534 1.547
O 0.559 3.202 0.915
H 1.282 0.647 0.765
C 0.562 -2.231 -0.606
F 0.708 -2.000 -3.471
H -1.292 3.198 1.855
C -0.033 -1.099 -2.770
H -0.225 1.091 -1.124
H 1.191 -2.963 -1.104
H 1.552 -0.569 -1.504

Structure: OCC[C@H]1COC[C@@H](C(F)F)C1